Heats of reaction, calculated (isolated molecules, 298.15 K, from a machine-learned potential, ±4 kJ/mol):

reaction: type, heat of reaction (kJ/mol), ΔG (kJ/mol)
FC(F)(F)OC1(SCC2CCCSC2)CSCS1 + ClCl -> FC(F)(F)OC1(SCC2CSCC(Cl)C2)CSCS1 + Cl: chlorination of a saturated carbon, -120.2, -115.1
FC(F)(F)OC1(SCC2CCCSC2)CSCS1 + OO -> O=S1CSC(OC(F)(F)F)(SCC2CCCSC2)C1 + O: oxidation of the sulfur atom with hydrogen peroxide, -207.6, -202.0
FC(F)(F)OC1(SCC2CCCSC2)CSCS1 + OO -> O=S1CCCC(CSC2(OC(F)(F)F)CSCS2)C1 + O: oxidation of the sulfur atom with hydrogen peroxide, -212.4, -206.3
FC(F)(F)OC1(SCC2CCCSC2)CSCS1 + C -> CC1CCCSC1 + CSC1(OC(F)(F)F)CSCS1: exchange of groups with methane, 11.2, -4.2
N#Cc1ccc(-c2ccccc2)cn1 + ClCl -> N#Cc1cc(Cl)c(-c2ccccc2)cn1 + Cl: chlorination of the aromatic ring, -111.9, -109.4
N#Cc1ccc(-c2ccccc2)cn1 + O -> NC(=O)c1ccc(-c2ccccc2)cn1: addition of water to the C≡N bond, -102.6, -54.7
N#Cc1ccc(-c2ccccc2)cn1 + O[N+](=O)[O-] -> N#Cc1ccc(-c2cccc([N+](=O)[O-])c2)cn1 + O: nitration of the aromatic ring with nitric acid, -122.3, -115.9
N#Cc1ccc(-c2ccccc2)cn1 + ClCl -> N#Cc1ccc(-c2ccccc2Cl)cn1 + Cl: chlorination of the aromatic ring, -114.4, -111.8
N#Cc1ccc(-c2ccccc2)cn1 + O[N+](=O)[O-] -> N#Cc1ccc(-c2ccccc2[N+](=O)[O-])cn1 + O: nitration of the aromatic ring with nitric acid, -105.1, -98.8